Geometry and vibrations, computed (gas phase, Å, at the energy minimum)

**CC(C)[C@@H](O)[C@@H](C)O, C6H14O2**

22
CC(C)[C@@H](O)[C@@H](C)O C6H14O2
H 0.07 -1.41 -0.74
H -0.51 1.76 -0.70
H -1.40 -0.14 -1.98
H -1.54 2.11 1.37
C 1.61 0.06 -0.98
C -1.18 1.05 -0.19
C 0.66 -0.75 -0.11
H -2.70 1.02 -1.69
O 0.34 1.00 1.58
H 2.08 -2.33 0.31
C 1.45 -1.63 0.86
H 0.66 0.48 2.32
H -2.61 -0.46 -0.73
H -1.01 -0.52 1.21
O -2.07 1.77 0.64
C -0.32 0.13 0.66
C -2.01 0.32 -1.21
H 2.11 -1.03 1.48
H 0.79 -2.20 1.51
H 2.35 -0.60 -1.45
H 2.14 0.80 -0.38
H 1.09 0.58 -1.78

Vibrational wavenumbers, cm⁻¹: 84, 104, 181, 222, 226, 242, 269, 282, 302, 328, 388, 443, 456, 476, 511, 635, 832, 882, 931, 938, 978, 986, 1025, 1078, 1089, 1138, 1155, 1179, 1216, 1260, 1295, 1324, 1357, 1365, 1391, 1400, 1405, 1422, 1437, 1452, 1496, 1499, 1504, 1509, 1516, 1523, 2996, 3018, 3026, 3039, 3040, 3047, 3098, 3111, 3115, 3122, 3125, 3137, 3809, 3860
Zero-point energy: 124.8 kcal/mol
Entropy at 298.15 K (vibrations below 60 cm^-1 counted as 60): 400.0 J/(mol K)
Rotational constants (GHz): 2.945, 1.392, 1.171

**CC(C)[C@@H](O)[C@H](O)CO, C6H14O3**

23
CC(C)[C@@H](O)[C@H](O)CO C6H14O3
C -0.21 0.08 0.36
C -0.34 0.83 -0.96
H 0.64 -1.67 -1.73
H -1.18 -0.36 0.61
H -0.45 1.73 1.34
H 1.67 -2.47 1.73
H -0.73 3.37 -0.31
H -2.46 1.21 -0.75
H 1.24 -2.91 -0.63
H -0.05 -2.18 1.95
H 1.80 -0.57 0.14
H -1.65 2.19 -1.99
C 0.54 -2.07 -0.73
C 0.83 -1.03 0.35
H 1.24 1.74 -0.36
O 0.18 1.00 1.38
C -1.55 1.76 -0.99
H -0.47 0.11 -1.78
O 0.83 1.58 -1.22
H 1.12 -0.97 2.50
H -0.47 -2.48 -0.61
C 0.90 -1.70 1.72
O -1.44 2.80 -0.02

Vibrational wavenumbers, cm⁻¹: 46, 81, 140, 168, 220, 225, 268, 278, 307, 332, 387, 406, 424, 456, 481, 609, 691, 795, 847, 871, 922, 934, 965, 985, 994, 1074, 1092, 1114, 1154, 1169, 1203, 1217, 1268, 1296, 1328, 1355, 1369, 1379, 1396, 1406, 1416, 1419, 1428, 1471, 1495, 1502, 1505, 1514, 1525, 2979, 3029, 3030, 3042, 3043, 3071, 3100, 3106, 3108, 3123, 3143, 3723, 3759, 3819
Zero-point energy: 128.7 kcal/mol
Entropy at 298.15 K (vibrations below 60 cm^-1 counted as 60): 418.1 J/(mol K)
Rotational constants (GHz): 2.716, 1.018, 0.894

**CC(C)[C@@H](O)[C@H](O)COC(F)(F)F, C7H13F3O3**

26
CC(C)[C@@H](O)[C@H](O)COC(F)(F)F C7H13F3O3
O 1.44 2.02 0.15
F -0.65 -3.50 -3.34
H 0.67 -0.34 3.16
H 0.53 2.59 2.45
H -0.54 1.79 -0.36
H -0.82 -1.40 -0.14
H 1.44 -0.50 -0.55
H 1.92 0.39 2.14
C 0.29 1.21 0.06
C -1.14 -2.72 -2.40
C -0.38 2.00 2.33
H -1.48 -0.32 -1.41
H 1.08 -1.07 1.61
H -1.14 2.64 1.88
H -1.04 0.21 1.39
C -0.61 -0.87 -1.06
F -2.27 -2.16 -2.86
H 1.73 2.19 -0.75
C 0.95 -0.11 2.13
F -1.50 -3.48 -1.36
O -0.21 -1.81 -2.07
O 0.88 0.69 -2.14
C -0.10 0.77 1.48
H 1.10 0.01 -2.77
H -0.72 1.71 3.32
C 0.57 0.07 -0.90

Vibrational wavenumbers, cm⁻¹: 20, 42, 71, 84, 102, 150, 179, 220, 226, 243, 264, 293, 317, 357, 372, 429, 441, 446, 462, 488, 560, 624, 629, 637, 701, 833, 886, 922, 935, 966, 980, 1034, 1067, 1077, 1106, 1145, 1156, 1185, 1199, 1214, 1244, 1272, 1274, 1286, 1310, 1347, 1357, 1372, 1396, 1406, 1417, 1432, 1445, 1460, 1496, 1502, 1512, 1514, 1524, 2980, 3024, 3038, 3041, 3049, 3067, 3109, 3113, 3126, 3133, 3134, 3812, 3837
Zero-point energy: 131.7 kcal/mol
Entropy at 298.15 K (vibrations below 60 cm^-1 counted as 60): 497.6 J/(mol K)
Rotational constants (GHz): 1.491, 0.351, 0.319